Conformers, calculated (gas phase, atoms numbered as in the SMILES, hydrogens last, ±0.004 eV):

**CC(=O)O[C@H](C)CCC#N**

| conformer | shape | relative energy (eV) |
| --- | --- | --- |
| 1 | C1-C2-O4-C5 -180°; C2-O4-C5-C6 -141°; O4-C5-C7-C8 -61°; C5-C7-C8-C9 77° | 0.000 |
| 2 | C1-C2-O4-C5 -180°; C2-O4-C5-C6 -79°; O4-C5-C7-C8 -61°; C5-C7-C8-C9 -63° | 0.016 |
| 3 | C1-C2-O4-C5 -175°; C2-O4-C5-C6 -95°; O4-C5-C7-C8 -69°; C5-C7-C8-C9 67° | 0.030 |
| 4 | C1-C2-O4-C5 179°; C2-O4-C5-C6 -153°; O4-C5-C7-C8 60°; C5-C7-C8-C9 -175° | 0.061 |
| 5 | C1-C2-O4-C5 -180°; C2-O4-C5-C6 -155°; O4-C5-C7-C8 -174°; C5-C7-C8-C9 178° | 0.070 |

**CC(=O)OCC(=O)Br**

| conformer | shape | relative energy (eV) |
| --- | --- | --- |
| 1 | C1-C2-O4-C5 177°; C2-O4-C5-C6 -76°; O4-C5-C6-O7 -1° | 0.000 |
| 2 | C1-C2-O4-C5 -179°; C2-O4-C5-C6 65°; O4-C5-C6-O7 -157° | 0.061 |
| 3 | C1-C2-O4-C5 -180°; C2-O4-C5-C6 179°; O4-C5-C6-O7 0° | 0.088 |

**C=C(/C=C/CC(=O)O)C1CCC1**

| conformer | shape | relative energy (eV) |
| --- | --- | --- |
| 1 | C1-C2-C3-C4 176°; C3-C4-C5-C6 -129°; C4-C5-C6-O7 -17°; C5-C6-O8-H19 178°; C1-C2-C9-C10 7° | 0.000 |
| 2 | C1-C2-C3-C4 -177°; C3-C4-C5-C6 -128°; C4-C5-C6-O7 -10°; C5-C6-O8-H19 179°; C1-C2-C9-C10 -112° | 0.006 |
| 3 | C1-C2-C3-C4 177°; C3-C4-C5-C6 116°; C4-C5-C6-O7 -121°; C5-C6-O8-H19 -180°; C1-C2-C9-C10 6° | 0.021 |
| 4 | C1-C2-C3-C4 177°; C3-C4-C5-C6 2°; C4-C5-C6-O7 39°; C5-C6-O8-H19 -177°; C1-C2-C9-C10 113° | 0.094 |
| 5 | C1-C2-C3-C4 179°; C3-C4-C5-C6 -128°; C4-C5-C6-O7 -13°; C5-C6-O8-H19 178°; C1-C2-C9-C10 126° | 0.117 |

**C=C(/C=C\CC(=O)O)C1CCC1**

| conformer | shape | relative energy (eV) |
| --- | --- | --- |
| 1 | C1-C2-C3-C4 -46°; C3-C4-C5-C6 105°; C4-C5-C6-O7 -101°; C5-C6-O8-H19 -177°; C1-C2-C9-C10 119° | 0.000 |
| 2 | C1-C2-C3-C4 -46°; C3-C4-C5-C6 -143°; C4-C5-C6-O7 -4°; C5-C6-O8-H19 179°; C1-C2-C9-C10 9° | 0.005 |
| 3 | C1-C2-C3-C4 -45°; C3-C4-C5-C6 -143°; C4-C5-C6-O7 -1°; C5-C6-O8-H19 180°; C1-C2-C9-C10 -118° | 0.012 |
| 4 | C1-C2-C3-C4 -52°; C3-C4-C5-C6 103°; C4-C5-C6-O7 -19°; C5-C6-O8-H19 177°; C1-C2-C9-C10 10° | 0.015 |
| 5 | C1-C2-C3-C4 -48°; C3-C4-C5-C6 -141°; C4-C5-C6-O7 -3°; C5-C6-O8-H19 180°; C1-C2-C9-C10 5° | 0.056 |

**C#CC[C@H](C=C)OC(=O)CCC=C**

| conformer | shape | relative energy (eV) |
| --- | --- | --- |
| 1 | C2-C3-C4-C5 56°; C3-C4-C5-C6 117°; C3-C4-O7-C8 -81°; C4-O7-C8-O9 -3°; O7-C8-C10-C11 -117° | 0.000 |
| 2 | C2-C3-C4-C5 -62°; C3-C4-C5-C6 -121°; C3-C4-O7-C8 -83°; C4-O7-C8-O9 3°; O7-C8-C10-C11 56° | 0.010 |
| 3 | C2-C3-C4-C5 60°; C3-C4-C5-C6 -121°; C3-C4-O7-C8 -79°; C4-O7-C8-O9 -1°; O7-C8-C10-C11 -141° | 0.011 |
| 4 | C2-C3-C4-C5 -62°; C3-C4-C5-C6 -123°; C3-C4-O7-C8 -82°; C4-O7-C8-O9 1°; O7-C8-C10-C11 178° | 0.017 |
| 5 | C2-C3-C4-C5 60°; C3-C4-C5-C6 115°; C3-C4-O7-C8 -77°; C4-O7-C8-O9 -1°; O7-C8-C10-C11 -170° | 0.029 |

**C[C@H]1C[C@H](C)[C@H](CSc2ncnc3c2[C@@H](N)CN3)C[C@@H]1CO**

| conformer | shape | relative energy (eV) |
| --- | --- | --- |
| 1 | C4-C6-C7-S8 165°; C6-C7-S8-C9 -77°; C7-S8-C9-N10 -5°; C14-C15-N16-H38 51°; C19-C20-C21-O22 -69°; C1 on C2 equatorial; C5 on C4 axial; C7 on C6 equatorial; C21 on C20 equatorial | 0.000 |
| 2 | C4-C6-C7-S8 65°; C6-C7-S8-C9 -122°; C7-S8-C9-N10 -4°; C14-C15-N16-H38 -64°; C19-C20-C21-O22 -69°; C1 on C2 equatorial; C5 on C4 axial; C7 on C6 equatorial; C21 on C20 equatorial | 0.046 |
| 3 | C4-C6-C7-S8 165°; C6-C7-S8-C9 -78°; C7-S8-C9-N10 -5°; C14-C15-N16-H38 51°; C19-C20-C21-O22 161°; C1 on C2 equatorial; C5 on C4 axial; C7 on C6 equatorial; C21 on C20 equatorial | 0.051 |
| 4 | C4-C6-C7-S8 56°; C6-C7-S8-C9 77°; C7-S8-C9-N10 9°; C14-C15-N16-H38 -53°; C19-C20-C21-O22 56°; C1 on C2 equatorial; C5 on C4 axial; C7 on C6 equatorial; C21 on C20 equatorial | 0.094 |
| 5 | C4-C6-C7-S8 -83°; C6-C7-S8-C9 -173°; C7-S8-C9-N10 -4°; C14-C15-N16-H38 44°; C19-C20-C21-O22 -68°; C1 on C2 equatorial; C5 on C4 axial; C7 on C6 equatorial; C21 on C20 equatorial | 0.153 |